Computed electron affinities of radicals (isolated molecules, 298.15 K, machine-learned potential, ±0.5 kcal/mol):

{"radical": "[CH2]S(=O)C=COCc1ccc([N+](=O)[O-])cc1", "anion": "[CH2-]S(=O)C=COCc1ccc([N+](=O)[O-])cc1", "electron_affinity_kcal_per_mol": 48.3}
{"radical": "[CH2]S(=O)COC=CC1CC1", "anion": "[CH2-]S(=O)COC=CC1CC1", "electron_affinity_kcal_per_mol": 46.3}
{"radical": "CS(=O)[CH]OC=CC1CC1", "anion": "CS(=O)[CH-]OC=CC1CC1", "electron_affinity_kcal_per_mol": 40.7}
{"radical": "[CH2]S(=O)COC=CCC(=O)O", "anion": "[CH2-]S(=O)COC=CCC(=O)O", "electron_affinity_kcal_per_mol": 60.3}
{"radical": "CS(=O)[CH]OC=CCC(=O)O", "anion": "CS(=O)[CH-]OC=CCC(=O)O", "electron_affinity_kcal_per_mol": 47.9}
{"radical": "CS(=O)COC=C[CH]C(=O)O", "anion": "CS(=O)COC=C[CH-]C(=O)O", "electron_affinity_kcal_per_mol": 46.7}
{"radical": "[CH2]S(=O)COC=CCF", "anion": "[CH2-]S(=O)COC=CCF", "electron_affinity_kcal_per_mol": 49.0}
{"radical": "CS(=O)[CH]OC=CCF", "anion": "CS(=O)[CH-]OC=CCF", "electron_affinity_kcal_per_mol": 46.3}